Computed reaction enthalpies from bond strengths (gas phase, 298.15 K, bond dissociation enthalpies in kcal/mol, machine-learned potential, ±0.6 kcal/mol)

NC(=O)c1ccc2cccc(F)c2c1 + CCl -> C + NC(=O)c1cc(Cl)c2cccc(F)c2c1
Broken: H-C in NC(=O)c1ccc2cccc(F)c2c1 113.5, C-Cl in CCl 83.6
Formed: H-C in C 104.7, C-Cl in NC(=O)c1cc(Cl)c2cccc(F)c2c1 96.8
ΔH = 197.1 - 201.5 = -4.4 kcal/mol